**Computed geometry (isolated molecules, Å, at the energy minimum)**

23
C7H10FN3O2
C -0.993 3.568 1.775
H -0.071 -2.614 0.874
N 1.043 -2.586 -1.248
C -0.539 1.422 0.997
H -0.796 3.316 2.814
C 1.531 -0.141 -1.648
C 1.094 0.996 -0.960
C 0.935 -1.213 -1.002
H 1.868 -2.779 -1.793
H -0.341 -1.251 1.986
O -1.368 0.982 1.764
F 1.424 2.241 -1.280
H -0.524 -2.474 -2.513
H -0.742 -3.465 -1.232
C 0.240 0.626 0.064
H 2.177 -0.180 -2.507
H -2.056 3.459 1.579
N 0.167 -0.760 0.024
O -0.235 2.724 0.904
C -0.504 -1.622 0.980
N -0.073 -3.174 -1.932
H -0.663 4.577 1.556
H -1.575 -1.652 0.797

Structure: COC(=O)c1c(F)cc(NN)n1C

46
C15H22BFN2O4S
H 4.164 1.681 5.577
N 3.997 1.590 4.585
H -0.228 -2.368 -2.789
C 3.973 0.181 4.196
C 3.668 -1.431 2.294
H 4.215 0.627 2.125
H -6.186 0.413 -0.064
H 3.851 -1.029 0.194
C -2.648 -0.549 -1.347
H -2.931 0.416 -6.116
H 0.793 1.473 -1.297
H 4.759 2.065 4.119
C -3.402 1.286 -5.667
C 2.117 0.520 2.520
B -1.224 -0.984 -1.885
H -2.672 2.085 -5.581
H -4.615 -0.848 1.407
N 1.799 -1.134 0.770
C -3.018 0.522 -3.509
O -3.927 0.953 -4.375
H 4.938 -0.324 4.332
C -4.802 0.484 -1.679
H 1.435 -0.032 3.176
H 4.706 -1.762 2.375
S -0.011 0.862 0.865
C -3.048 -0.905 -0.061
H 3.215 -2.638 0.562
C -0.075 0.927 -0.932
H -4.258 1.606 -6.249
H 3.062 -2.067 2.945
H 2.045 1.577 2.769
C -4.315 -0.569 0.407
C 3.181 -1.591 0.864
O -1.838 0.414 -3.774
C 3.542 0.020 2.746
H -0.980 1.478 -1.186
H -2.365 -1.439 0.584
H 1.427 -1.302 -0.156
C -3.541 0.158 -2.170
O -1.131 -2.182 -2.523
H 2.315 0.902 0.416
O -0.058 -0.344 -1.555
H 3.251 -0.332 4.835
C -5.200 0.131 -0.402
F -5.670 1.176 -2.426
C 1.689 0.282 1.080

Structure: COC(=O)c1c(F)cccc1B(O)OCS[C@H]1C[C@@H](CN)CCN1